# Bond strengths (calculated, isolated molecules, 298.15 K, ±0.4 kcal/mol)

## CN(C)COC(=O)O

bond	radicals formed	bond dissociation enthalpy (kcal/mol)
C-O	CN(C)CO[C]=O + [OH] (hydroxyl radical)	110.0
O-H	CN(C)COC([O])=O + [H] (hydrogen atom)	109.1
C-O	CN(C)C[O] + O=[C]O	101.8
C-H	CN(C)[CH]OC(=O)O + [H] (hydrogen atom)	96.7
C-H	[CH2]N(C)COC(=O)O + [H] (hydrogen atom)	94.3
C-O	[CH2]N(C)C + [O]C(=O)O	86.4
C-N	C[N]C + [CH2]OC(=O)O	84.6
C-N	[CH3] (methyl radical) + C[N]COC(=O)O	82.7

## C=C(OC)C1(NC)CC1

bond	radicals formed	bond dissociation enthalpy (kcal/mol)
C-H	[CH]=C(OC)C1(NC)CC1 + [H] (hydrogen atom)	112.4
C-H	C=C(OC)C1(NC)[CH]C1 + [H] (hydrogen atom)	109.1
C-C	C=[C]OC + CN[C]1CC1	103.0
C-O	C=[C]C1(NC)CC1 + C[O] (methoxy radical)	99.7
C-H	[CH2]OC(=C)C1(NC)CC1 + [H] (hydrogen atom)	98.5
N-H	C=C(OC)C1([N]C)CC1 + [H] (hydrogen atom)	93.8
C-H	[CH2]NC1(C(=C)OC)CC1 + [H] (hydrogen atom)	93.6
C-N	C=C(OC)[C]1CC1 + C[NH]	84.9
C-N	C=C(OC)C1([NH])CC1 + [CH3] (methyl radical)	78.7
C-O	C=C([O])C1(NC)CC1 + [CH3] (methyl radical)	61.7

## CNC1Cc2snnc21

bond	radicals formed	bond dissociation enthalpy (kcal/mol)
N-H	C[N]C1Cc2snnc21 + [H] (hydrogen atom)	94.9
C-H	[CH2]NC1Cc2snnc21 + [H] (hydrogen atom)	93.5
C-H	CNC1[CH]c2snnc21 + [H] (hydrogen atom)	92.0
C-H	CN[C]1Cc2snnc21 + [H] (hydrogen atom)	89.3
C-N	[CH3] (methyl radical) + [NH]C1Cc2snnc21	83.1
C-N	C[NH] + [CH]1Cc2snnc21	80.6

## N#CCCC(=O)CO

bond	radicals formed	bond dissociation enthalpy (kcal/mol)
C-C	[C]#N + [CH2]CC(=O)CO	120.1
O-H	N#CCCC(=O)C[O] + [H] (hydrogen atom)	107.9
C-H	N#CC[CH]C(=O)CO + [H] (hydrogen atom)	93.9
C-H	N#C[CH]CC(=O)CO + [H] (hydrogen atom)	93.6
C-O	[CH2]C(=O)CCC#N + [OH] (hydroxyl radical)	89.2
C-C	[CH2]CC#N + O=[C]CO	87.0
C-C	N#CCC[C]=O + [CH2]O	83.0
C-H	N#CCCC(=O)[CH]O + [H] (hydrogen atom)	80.8
C-C	[CH2]C#N + [CH2]C(=O)CO	76.8

## NC1CC(=O)N1

bond	radicals formed	bond dissociation enthalpy (kcal/mol)
N-H	NC1CC(=O)[N]1 + [H] (hydrogen atom)	109.1
N-H	[NH]C1CC(=O)N1 + [H] (hydrogen atom)	102.1
C-H	NC1[CH]C(=O)N1 + [H] (hydrogen atom)	101.0
C-H	N[C]1CC(=O)N1 + [H] (hydrogen atom)	96.2
C-N	[NH2] (amino radical) + O=C1C[CH]N1	89.6

## C=CC(Cl)OC=N

bond	radicals formed	bond dissociation enthalpy (kcal/mol)
C-H	[CH]=CC(Cl)OC=N + [H] (hydrogen atom)	112.4
C-H	C=[C]C(Cl)OC=N + [H] (hydrogen atom)	109.9
C-H	C=CC(Cl)O[C]=N + [H] (hydrogen atom)	102.0
C-C	[CH]=C (vinyl radical) + N=CO[CH]Cl	99.8
N-H	C=CC(Cl)OC=[N] + [H] (hydrogen atom)	99.6
C-O	C=CC([O])Cl + [CH]=N	96.8
C-H	C=C[C](Cl)OC=N + [H] (hydrogen atom)	87.1
C-Cl	C=C[CH]OC=N + [Cl] (chlorine atom)	67.9
C-O	C=C[CH]Cl + N=C[O]	65.5

## C=CC1=CC1

bond	radicals formed	bond dissociation enthalpy (kcal/mol)
C-C	[CH]=C (vinyl radical) + [C]1=CC1	116.0
C-H	[CH]=CC1=CC1 + [H] (hydrogen atom)	112.9
C-H	C=CC1=[C]C1 + [H] (hydrogen atom)	108.9
C-H	C=[C]C1=CC1 + [H] (hydrogen atom)	99.3
C-H	C=CC1=C[CH]1 + [H] (hydrogen atom)	97.9

## C[SiH2]C=O

bond	radicals formed	bond dissociation enthalpy (kcal/mol)
C-H	[CH2][SiH2]C=O + [H] (hydrogen atom)	101.6
Si-H	C[SiH]C=O + [H] (hydrogen atom)	89.6
C-Si	[CH3] (methyl radical) + O=C[SiH2]	87.7
C-H	C[SiH2][C]=O + [H] (hydrogen atom)	79.8
C-Si	C[SiH2] + [CH]=O (formyl radical)	71.8